Calculated conformers (isolated molecules, atoms numbered as in the SMILES, hydrogens last, ±0.004 eV)

**CC(=O)N[C@@]1(N)NCS[C@H](C(F)(F)F)[C@H]1C(C)=O**

| conformer | shape | ΔE (eV) |
| --- | --- | --- |
| 1 | C1-C2-N4-C5 173°; C2-N4-C5-N6 -64°; N4-C5-N6-H23 167°; S9-C10-C11-F12 53°; C10-C15-C16-C17 -121°; N4 on C5 axial; N6 on C5 equatorial; C11 on C10 equatorial; C16 on C15 equatorial; hydrogen bond N4-H···O18 1.95 Å; hydrogen bond N7-H···O3 2.19 Å | 0.000 |
| 2 | C1-C2-N4-C5 175°; C2-N4-C5-N6 40°; N4-C5-N6-H23 -45°; S9-C10-C11-F12 -60°; C10-C15-C16-C17 -146°; hydrogen bond N6-H···O3 1.98 Å | 0.287 |
| 3 | C1-C2-N4-C5 -178°; C2-N4-C5-N6 39°; N4-C5-N6-H23 64°; S9-C10-C11-F12 -63°; C10-C15-C16-C17 -136°; N4 on C5 axial; N6 on C5 equatorial; C11 on C10 equatorial; C16 on C15 equatorial; hydrogen bond N6-H···O3 2.07 Å | 0.290 |
| 4 | C1-C2-N4-C5 -174°; C2-N4-C5-N6 -52°; N4-C5-N6-H23 -53°; S9-C10-C11-F12 175°; C10-C15-C16-C17 -132°; hydrogen bond N6-H···O3 2.21 Å | 0.305 |

**NCc1c(CCO)ccc2c(OC(F)(F)F)ncnc12**

| conformer | shape | ΔE (eV) |
| --- | --- | --- |
| 1 | H21-N1-C2-C3 -176°; N1-C2-C3-C4 102°; C3-C4-C5-C6 -74°; C4-C5-C6-O7 -60°; C5-C6-O7-H29 78° | 0.000 |
| 2 | H21-N1-C2-C3 65°; N1-C2-C3-C4 82°; C3-C4-C5-C6 99°; C4-C5-C6-O7 -61°; C5-C6-O7-H29 66° | 0.034 |
| 3 | H21-N1-C2-C3 -64°; N1-C2-C3-C4 -78°; C3-C4-C5-C6 96°; C4-C5-C6-O7 66°; C5-C6-O7-H29 -171° | 0.045 |
| 4 | H21-N1-C2-C3 63°; N1-C2-C3-C4 71°; C3-C4-C5-C6 -101°; C4-C5-C6-O7 178°; C5-C6-O7-H29 -73° | 0.048 |
| 5 | H21-N1-C2-C3 -54°; N1-C2-C3-C4 106°; C3-C4-C5-C6 86°; C4-C5-C6-O7 176°; C5-C6-O7-H29 69° | 0.053 |

**COc1cc([C@@H](N)CO)ncc1S**

| conformer | shape | ΔE (eV) |
| --- | --- | --- |
| 1 | C1-O2-C3-C4 1°; C4-C5-C6-N7 151°; C5-C6-N7-H19 37°; C5-C6-C8-O9 180°; C6-C8-O9-H23 43°; hydrogen bond O9-H···N7 2.20 Å | 0.000 |
| 2 | C1-O2-C3-C4 0°; C4-C5-C6-N7 28°; C5-C6-N7-H19 71°; C5-C6-C8-O9 68°; C6-C8-O9-H23 -58°; hydrogen bond O9-H···N10 1.99 Å | 0.012 |
| 3 | C1-O2-C3-C4 -1°; C4-C5-C6-N7 49°; C5-C6-N7-H19 -171°; C5-C6-C8-O9 -63°; C6-C8-O9-H23 71°; hydrogen bond O9-H···N10 2.14 Å | 0.014 |
| 4 | C1-O2-C3-C4 1°; C4-C5-C6-N7 144°; C5-C6-N7-H19 39°; C5-C6-C8-O9 179°; C6-C8-O9-H23 43°; hydrogen bond O9-H···N7 2.21 Å | 0.018 |
| 5 | C1-O2-C3-C4 1°; C4-C5-C6-N7 -120°; C5-C6-N7-H19 -160°; C5-C6-C8-O9 -65°; C6-C8-O9-H23 -38°; hydrogen bond O9-H···N7 2.21 Å | 0.044 |

**O=C(C=C(O)O)Cc1ccco1**

| conformer | shape | ΔE (eV) |
| --- | --- | --- |
| 1 | O1-C2-C3-C4 0°; C3-C4-O5-H14 0°; C3-C4-O6-H15 180°; O1-C2-C7-C8 167°; C2-C7-C8-C9 103°; hydrogen bond O5-H···O1 1.47 Å | 0.000 |
| 2 | O1-C2-C3-C4 0°; C3-C4-O5-H14 0°; C3-C4-O6-H15 180°; O1-C2-C7-C8 120°; C2-C7-C8-C9 -93°; hydrogen bond O5-H···O1 1.51 Å | 0.024 |
| 3 | O1-C2-C3-C4 0°; C3-C4-O5-H14 180°; C3-C4-O6-H15 0°; O1-C2-C7-C8 -117°; C2-C7-C8-C9 97°; hydrogen bond O6-H···O1 1.51 Å | 0.025 |